## Computed enthalpies of homolysis (gas phase, 298.15 K, machine-learned potential, ±0.5 kcal/mol)

### C#CCC(=O)OCC(F)(F)F

bond	radicals formed	enthalpy of homolysis (kcal/mol)
C-C	C#C[CH2] + O=[C]OCC(F)(F)F	81.2
C-H	C#C[CH]C(=O)OCC(F)(F)F + [H]	85.9
C-O	C#CCC([O])=O + [CH2]C(F)(F)F	87.8
C-C	C#CCC(=O)O[CH2] + F[C](F)F	96.3
C-O	C#CC[C]=O + [O]CC(F)(F)F	99.4
C-H	C#CCC(=O)O[CH]C(F)(F)F + [H]	100.1
C-C	[C]#C + [CH2]C(=O)OCC(F)(F)F	118.6
C-F	C#CCC(=O)OC[C](F)F + [F]	126.8
C-H	[C]#CCC(=O)OCC(F)(F)F + [H]	133.9

### CN=C(CS(C)=O)NC(C)=O

bond	radicals formed	enthalpy of homolysis (kcal/mol)
C-S	[CH2]C(=NC)NC(C)=O + C[S]=O	47.2
C-S	CN=C(C[S]=O)NC(C)=O + [CH3]	56.6
C-N	[CH3] + CC(=O)NC(=[N])CS(C)=O	78.0
C-H	[CH2]N=C(CS(C)=O)NC(C)=O + [H]	88.1
C-N	CN=C([NH])CS(C)=O + C[C]=O	88.5
C-C	CN=C(CS(C)=O)N[C]=O + [CH3]	89.0
C-C	CN=[C]NC(C)=O + [CH2]S(C)=O	90.8
C-H	CN=C([CH]S(C)=O)NC(C)=O + [H]	93.8
C-H	[CH2]C(=O)NC(CS(C)=O)=NC + [H]	99.9
C-N	CN=[C]CS(C)=O + CC([NH])=O	100.2
N-H	CN=C(CS(C)=O)[N]C(C)=O + [H]	101.4
C-H	[CH2]S(=O)CC(=NC)NC(C)=O + [H]	102.2

### c1ccc(C2CSCS2)cc1

bond	radicals formed	enthalpy of homolysis (kcal/mol)
C-H	c1ccc([C]2CSCS2)cc1 + [H]	81.5
C-H	[CH]1SCC(c2ccccc2)S1 + [H]	86.5
C-H	[CH]1SCSC1c1ccccc1 + [H]	90.9
C-C	[c]1ccccc1 + [CH]1CSCS1	94.0
C-H	[c]1cccc(C2CSCS2)c1 + [H]	112.6
C-H	[c]1ccccc1C1CSCS1 + [H]	112.7
C-H	[c]1ccc(C2CSCS2)cc1 + [H]	113.0

### CC(C)(C)CNS(=O)(=O)c1cccc(O)c1

bond	radicals formed	enthalpy of homolysis (kcal/mol)
N-S	CC(C)(C)C[NH] + O=[S](=O)c1cccc(O)c1	74.5
C-C	C[C](C)C + [CH2]NS(=O)(=O)c1cccc(O)c1	83.6
C-S	CC(C)(C)CN[S](=O)=O + Oc1c[c]ccc1	85.2
C-C	[CH3] + C[C](C)CNS(=O)(=O)c1cccc(O)c1	88.1
O-H	CC(C)(C)CNS(=O)(=O)c1cccc([O])c1 + [H]	89.6
C-N	[CH2]C(C)(C)C + [NH]S(=O)(=O)c1cccc(O)c1	93.6
C-H	CC(C)(C)[CH]NS(=O)(=O)c1cccc(O)c1 + [H]	95.5
N-H	CC(C)(C)C[N]S(=O)(=O)c1cccc(O)c1 + [H]	100.5
C-H	[CH2]C(C)(C)CNS(=O)(=O)c1cccc(O)c1 + [H]	101.9
C-O	CC(C)(C)CNS(=O)(=O)c1c[c]ccc1 + [OH]	111.9
C-H	CC(C)(C)CNS(=O)(=O)c1c[c]cc(O)c1 + [H]	113.1
C-H	CC(C)(C)CNS(=O)(=O)c1cc[c]c(O)c1 + [H]	114.0
C-H	CC(C)(C)CNS(=O)(=O)c1[c]c(O)ccc1 + [H]	115.0
C-H	CC(C)(C)CNS(=O)(=O)c1[c]ccc(O)c1 + [H]	115.1

### FC1CC(OC(F)(F)F)CN1

bond	radicals formed	enthalpy of homolysis (kcal/mol)
C-H	FC1CC(OC(F)(F)F)[CH]N1 + [H]	92.0
C-O	FC1C[CH]CN1 + [O]C(F)(F)F	97.2
C-H	FC1C[C](OC(F)(F)F)CN1 + [H]	99.0
C-H	F[C]1CC(OC(F)(F)F)CN1 + [H]	99.5
N-H	FC1CC(OC(F)(F)F)C[N]1 + [H]	100.0
C-H	FC1[CH]C(OC(F)(F)F)CN1 + [H]	100.8
C-O	[O]C1CNC(F)C1 + F[C](F)F	104.6
C-F	[F] + FC(F)(F)OC1C[CH]NC1	114.1
C-F	F[C](F)OC1CNC(F)C1 + [F]	128.0

### CN(C)c1ccnc([N+](=O)[O-])c1

bond	radicals formed	enthalpy of homolysis (kcal/mol)
C-N	CN(C)c1c[c]ncc1 + O=[N+][O-]	67.9
C-N	[CH3] + C[N]c1ccnc([N+](=O)[O-])c1	76.8
C-H	[CH2]N(C)c1ccnc([N+](=O)[O-])c1 + [H]	91.6
C-N	C[N]C + O=[N+]([O-])c1c[c]ccn1	99.9
C-H	CN(C)c1c[c]nc([N+](=O)[O-])c1 + [H]	108.5
C-H	CN(C)c1[c]cnc([N+](=O)[O-])c1 + [H]	113.1
C-H	CN(C)c1[c]c([N+](=O)[O-])ncc1 + [H]	113.9

### COC1C(=O)NC(=O)C1c1ccncc1

bond	radicals formed	enthalpy of homolysis (kcal/mol)
C-O	C[O] + O=C1[CH]C(c2ccncc2)C(=O)N1	79.3
C-H	COC1[C](c2ccncc2)C(=O)NC1=O + [H]	84.4
C-H	CO[C]1C(=O)NC(=O)C1c1ccncc1 + [H]	85.5
C-O	[CH3] + [O]C1C(=O)NC(=O)C1c1ccncc1	86.3
C-C	COC1[CH]C(=O)NC1=O + [c]1ccncc1	98.0
C-H	[CH2]OC1C(=O)NC(=O)C1c1ccncc1 + [H]	98.0
C-H	COC1C(=O)NC(=O)C1c1c[c]ncc1 + [H]	107.5
C-H	COC1C(=O)NC(=O)C1c1[c]cncc1 + [H]	113.9
N-H	COC1C(=O)[N]C(=O)C1c1ccncc1 + [H]	114.0